Reaction energies, calculated (gas phase, 298.15 K, ±3 kJ/mol)

| reaction | type | ΔH (kJ/mol) | ΔG (kJ/mol) | log10 K |
| --- | --- | --- | --- | --- |
| O=c1ccn(OC(F)(F)F)cc1 + chlorine (ClCl) -> O=c1ccn(OC(F)(F)F)cc1Cl + hydrogen chloride (Cl) | chlorination of the aromatic ring | -109.0 | -106.4 | 18.6 |
| O=c1ccn(OC(F)(F)F)cc1 + nitric acid (O[N+](=O)[O-]) -> O=c1ccn(OC(F)(F)F)c([N+](=O)[O-])c1 + water (O) | nitration of the aromatic ring with nitric acid | -68.3 | -60.9 | 10.7 |
| O=c1ccn(Oc2ccccc2)cc1 + nitric acid (O[N+](=O)[O-]) -> O=c1ccn(Oc2ccccc2)c([N+](=O)[O-])c1 + water (O) | nitration of the aromatic ring with nitric acid | -79.9 | -73.5 | 12.9 |
| O=c1ccn(Oc2ccccc2)cc1 + nitric acid (O[N+](=O)[O-]) -> O=c1ccn(Oc2ccc([N+](=O)[O-])cc2)cc1 + water (O) | nitration of the aromatic ring with nitric acid | -122.3 | -115.6 | 20.3 |
| O=c1ccn([SiH3])cc1 + chlorine (ClCl) -> O=c1ccn([SiH3])cc1Cl + hydrogen chloride (Cl) | chlorination of the aromatic ring | -113.7 | -111.6 | 19.6 |
| O=c1ccn([SiH3])cc1 + nitric acid (O[N+](=O)[O-]) -> O=c1ccn([SiH3])c([N+](=O)[O-])c1 + water (O) | nitration of the aromatic ring with nitric acid | -118.0 | -106.8 | 18.7 |